**Calculated conformers (gas phase, atoms numbered as in the SMILES, hydrogens last, ±0.004 eV)**

CC(=O)[C@](Cl)(C#Cc1[nH]ncc1OC#N)CC(N)=O

conformer	shape	ΔE (eV)
1	C1-C2-C4-Cl5 71°; C11-C12-O13-C14 147°; C2-C4-C16-C17 78°; C4-C16-C17-N18 -85°; C16-C17-N18-H27 177°; hydrogen bond N9-H···O19 2.11 Å; hydrogen bond N18-H···O3 2.13 Å	0.000
2	C1-C2-C4-Cl5 -70°; C11-C12-O13-C14 -145°; C2-C4-C16-C17 60°; C4-C16-C17-N18 122°; C16-C17-N18-H27 -176°; hydrogen bond N18-H···N15 2.10 Å	0.028
3	C1-C2-C4-Cl5 104°; C11-C12-O13-C14 149°; C2-C4-C16-C17 65°; C4-C16-C17-N18 161°; C16-C17-N18-H27 -174°	0.093

CN(C)[C@H](O)/C=C\CC#N

conformer	shape	ΔE (eV)
1	C1-N2-C4-O5 -68°; N2-C4-O5-H18 67°; N2-C4-C6-C7 -54°; C6-C7-C8-C9 98°	0.000
2	C1-N2-C4-O5 -164°; N2-C4-O5-H18 45°; N2-C4-C6-C7 -98°; C6-C7-C8-C9 114°	0.008
3	C1-N2-C4-O5 64°; N2-C4-O5-H18 -64°; N2-C4-C6-C7 145°; C6-C7-C8-C9 -80°	0.014
4	C1-N2-C4-O5 60°; N2-C4-O5-H18 71°; N2-C4-C6-C7 -63°; C6-C7-C8-C9 -122°	0.014
5	C1-N2-C4-O5 -66°; N2-C4-O5-H18 73°; N2-C4-C6-C7 -65°; C6-C7-C8-C9 -116°	0.015

N[C@H](CC(=O)O)OC(F)(F)F

conformer	shape	ΔE (eV)
1	H12-N1-C2-C3 -178°; N1-C2-C3-C4 -62°; C2-C3-C4-O5 27°; C3-C4-O6-H17 -178°; N1-C2-O7-C8 -94°; hydrogen bond N1-H···O5 2.16 Å	0.000
2	H12-N1-C2-C3 -179°; N1-C2-C3-C4 170°; C2-C3-C4-O5 -28°; C3-C4-O6-H17 178°; N1-C2-O7-C8 -89°	0.030
3	H12-N1-C2-C3 60°; N1-C2-C3-C4 -62°; C2-C3-C4-O5 25°; C3-C4-O6-H17 -178°; N1-C2-O7-C8 -172°; hydrogen bond N1-H···O5 2.17 Å	0.062
4	H12-N1-C2-C3 -179°; N1-C2-C3-C4 59°; C2-C3-C4-O5 -126°; C3-C4-O6-H17 -179°; N1-C2-O7-C8 -128°	0.066
5	H12-N1-C2-C3 59°; N1-C2-C3-C4 -74°; C2-C3-C4-O5 -131°; C3-C4-O6-H17 -180°; N1-C2-O7-C8 -93°	0.069

CC(=O)N[C@]1(C)CCC(Cl)(Cl)NC1

conformer	shape	ΔE (eV)
1	C1-C2-N4-C5 171°; C2-N4-C5-C6 65°; N4 on C5 axial; C6 on C5 equatorial; Cl10 on C9 equatorial; Cl11 on C9 axial	0.000
2	C1-C2-N4-C5 -173°; C2-N4-C5-C6 -67°; N4 on C5 axial; C6 on C5 equatorial; Cl10 on C9 axial; Cl11 on C9 equatorial	0.072
3	C1-C2-N4-C5 -180°; C2-N4-C5-C6 -123°; N4 on C5 axial; C6 on C5 equatorial; Cl10 on C9 axial; Cl11 on C9 equatorial; hydrogen bond N12-H···O3 2.03 Å	0.273
4	C1-C2-N4-C5 -179°; C2-N4-C5-C6 174°	0.277
5	C1-C2-N4-C5 178°; C2-N4-C5-C6 -180°; N4 on C5 equatorial; C6 on C5 axial; Cl10 on C9 axial; Cl11 on C9 equatorial	0.345

CP(C)C[C@](N)(C#N)c1ccncc1

conformer	shape	ΔE (eV)
1	C1-P2-C4-C5 -162°; P2-C4-C5-N6 60°; C4-C5-N6-H23 -57°; C4-C5-C9-C10 -83°	0.000
2	C1-P2-C4-C5 -165°; P2-C4-C5-N6 -175°; C4-C5-N6-H23 -58°; C4-C5-C9-C10 -78°	0.040
3	C1-P2-C4-C5 -98°; P2-C4-C5-N6 177°; C4-C5-N6-H23 -61°; C4-C5-C9-C10 -75°	0.066
4	C1-P2-C4-C5 -106°; P2-C4-C5-N6 53°; C4-C5-N6-H23 177°; C4-C5-C9-C10 -80°	0.074

NC/C=C/n1nnc(/C=N/O)n1

conformer	shape	ΔE (eV)
1	H13-N1-C2-C3 169°; N1-C2-C3-C4 -7°; C3-C4-N5-N6 -180°; N7-C8-C9-N10 179°; C9-N10-O11-H20 -180°	0.000
2	H13-N1-C2-C3 -61°; N1-C2-C3-C4 1°; C3-C4-N5-N6 -180°; N7-C8-C9-N10 179°; C9-N10-O11-H20 180°	0.022
3	H13-N1-C2-C3 73°; N1-C2-C3-C4 7°; C3-C4-N5-N6 178°; N7-C8-C9-N10 0°; C9-N10-O11-H20 -180°	0.022
4	H13-N1-C2-C3 -63°; N1-C2-C3-C4 -117°; C3-C4-N5-N6 -180°; N7-C8-C9-N10 180°; C9-N10-O11-H20 180°	0.023
5	H13-N1-C2-C3 68°; N1-C2-C3-C4 -124°; C3-C4-N5-N6 -179°; N7-C8-C9-N10 -179°; C9-N10-O11-H20 180°	0.027